**Calculated reaction enthalpies from bond strengths (isolated molecules, 298.15 K, bond dissociation enthalpies in kJ/mol, from a machine-learned potential, ±2 kJ/mol)**

CC1CCC(Cl)C1 + Br (hydrogen bromide) → CC1CC(Cl)C(Br)C1 + [H][H] (hydrogen): ΔH 46.9 kJ/mol
  broken: C-H in CC1CCC(Cl)C1 398.8, Br-H in Br (hydrogen bromide) 364.7
  formed: C-Br in CC1CC(Cl)C(Br)C1 281.2, H-H in [H][H] (hydrogen) 435.4

C#CCC1C=C(O)C1 + OO (hydrogen peroxide) → C#CCO (hydroxymethylacetylene) + OC1=CC(O)C1: ΔH -201.2 kJ/mol
  broken: C-C in C#CCC1C=C(O)C1 306.0, O-O in OO (hydrogen peroxide) 209.5
  formed: C-O in C#CCO (hydroxymethylacetylene) 337.1, C-O in OC1=CC(O)C1 379.6

CC(C)(C)C=C=CO + Cl (hydrogen chloride) → CC(C)(C=C=CO)CCl + [H][H] (hydrogen): ΔH 65.1 kJ/mol
  broken: C-H in CC(C)(C)C=C=CO 427.6, Cl-H in Cl (hydrogen chloride) 431.1
  formed: C-Cl in CC(C)(C=C=CO)CCl 358.2, H-H in [H][H] (hydrogen) 435.4

C=Cc1ncno1 + BrBr (bromine) → C=CBr + Brc1ncno1: ΔH 34.1 kJ/mol
  broken: C-C in C=Cc1ncno1 526.4, Br-Br in BrBr (bromine) 192.5
  formed: C-Br in C=CBr 333.9, C-Br in Brc1ncno1 350.9